Geometry and vibrations of C=Cc1cccc(C(=O)OCC=O)c1, C11H10O3 (computed, gas phase, Å, at the energy minimum)

24
C11H10O3
C 3.2458 -2.4801 0.5525
C 2.1223 -2.8805 -0.0495
C 0.9492 -2.0477 -0.3465
C -0.1444 -2.6224 -1.0000
C -1.2772 -1.8757 -1.3046
C -1.3395 -0.5331 -0.9614
C -0.2533 0.0526 -0.3086
C -0.2541 1.4804 0.0931
O 0.6288 2.0247 0.7055
O -1.3624 2.1325 -0.3268
C -1.4460 3.4693 0.1232
C -1.8240 3.5549 1.5825
O -2.0703 2.6008 2.2701
C 0.8761 -0.6967 -0.0027
H 4.0532 -3.1756 0.7243
H 3.3921 -1.4633 0.8880
H 2.0416 -3.9158 -0.3610
H -0.1029 -3.6693 -1.2716
H -2.1108 -2.3433 -1.8085
H -2.2138 0.0574 -1.1873
H -0.5048 3.9996 -0.0274
H -2.2236 3.9490 -0.4705
H -1.8719 4.5847 1.9793
H 1.6901 -0.2025 0.5078

Vibrational wavenumbers, cm⁻¹: 20, 36, 48, 88, 119, 151, 162, 211, 229, 288, 352, 361, 419, 453, 472, 484, 568, 650, 663, 713, 718, 756, 781, 825, 834, 874, 893, 931, 938, 947, 1001, 1016, 1017, 1050, 1088, 1110, 1114, 1157, 1188, 1221, 1295, 1303, 1319, 1340, 1347, 1396, 1407, 1456, 1462, 1481, 1518, 1628, 1656, 1683, 1783, 1806, 2935, 3061, 3118, 3153, 3161, 3176, 3200, 3208, 3226, 3249
Zero-point energy: 486.4 kJ/mol
Entropy at 298.15 K (vibrations below 60 cm^-1 counted as 60): 476.7 J/(mol K)
Rotational constants (GHz): 1.459, 0.366, 0.319